**Bonds broken and formed, calculated (gas phase, 298.15 K, bond dissociation enthalpies in kJ/mol, ±2 kJ/mol)**

NCNc1cccc(C(N)=O)c1 + Br → NCNc1cccc(Br)c1 + NC=O: ΔH 49 kJ/mol
  broken: C-C in NCNc1cccc(C(N)=O)c1 421, Br-H in Br 365
  formed: C-Br in NCNc1cccc(Br)c1 344, C-H in NC=O 393

NCNc1cccc(F)c1 + C → Cc1cccc(NCN)c1 + F: ΔH -33 kJ/mol
  broken: C-F in NCNc1cccc(F)c1 530, C-H in C 438
  formed: C-C in Cc1cccc(NCN)c1 431, F-H in F 570

NCNc1cccc(N)c1 + ClCl → Cl + Nc1cccc(NC(N)Cl)c1: ΔH -145 kJ/mol
  broken: H-C in NCNc1cccc(N)c1 379, Cl-Cl in ClCl 242
  formed: H-Cl in Cl 431, C-Cl in Nc1cccc(NC(N)Cl)c1 335